# Deprotonation enthalpies, calculated (gas phase, 298.15 K, from a machine-learned potential, ±0.02 eV)

## CC(=O)CC=Cc1cccc(C(C)=O)c1

ion formed	atom	deprotonation enthalpy (eV)
CC(=O)[CH-]C=Cc1cccc(C(C)=O)c1	C	14.722
[CH2-]C(=O)c1cccc(C=CCC(C)=O)c1	C	15.430
[CH2-]C(=O)CC=Cc1cccc(C(C)=O)c1	C	15.619

## N#CCS(=O)(=O)NCBr

ion formed	atom	deprotonation enthalpy (eV)
N#C[CH-]S(=O)(=O)NCBr	C	14.394

## O=C(O)C1CC(CO)OC1=O

ion formed	atom	deprotonation enthalpy (eV)
O=C(O)[C-]1CC(CO)OC1=O	C	14.253
O=C([O-])C1CC(CO)OC1=O	O	14.383
O=C(O)C1CC(C[O-])OC1=O	O	15.206

## COc1ccccc1C(N)Oc1nsc(NO)n1

ion formed	atom	deprotonation enthalpy (eV)
COc1ccccc1C(N)Oc1nsc([N-]O)n1	N	14.369
COc1ccccc1C(N)Oc1nsc(N[O-])n1	O	14.730

## COC(CF)(CC(=O)O)OC

ion formed	atom	deprotonation enthalpy (eV)
COC(CF)(CC(=O)[O-])OC	O	14.579
COC([CH-]C(=O)O)(CF)OC	C	15.553